Reaction enthalpies from bond strengths, computed (gas phase, 298.15 K, bond dissociation enthalpies in kJ/mol, ±1.9 kJ/mol):

CC(=O)NC=C=O + water (O) → CC(=O)NO + ketene (C=C=O): ΔH 151.9 kJ/mol
  broken: N-C in CC(=O)NC=C=O 392.9, O-H in water (O) 496.4
  formed: N-O in CC(=O)NO 294.1, C-H in ketene (C=C=O) 443.3

CC(=O)OC=C=O + ammonia (N) → methylamine (CN) + O=C=COC=O: ΔH 78.8 kJ/mol
  broken: C-C in CC(=O)OC=C=O 409.9, N-H in ammonia (N) 448.6
  formed: C-N in methylamine (CN) 352.4, C-H in O=C=COC=O 427.3